Bond strengths, computed (gas phase, 298.15 K, ±0.6 kcal/mol):

O=Cc1nccc([N+](=O)[O-])n1:

{"bond": "C-H", "radicals_formed": "O=Cc1nc[c]c([N+](=O)[O-])n1 + hydrogen atom, [H]", "bond_dissociation_enthalpy_kcal_per_mol": 117.2}
{"bond": "C-H", "radicals_formed": "O=Cc1n[c]cc([N+](=O)[O-])n1 + hydrogen atom, [H]", "bond_dissociation_enthalpy_kcal_per_mol": 108.5}
{"bond": "C-H", "radicals_formed": "O=[C]c1nccc([N+](=O)[O-])n1 + hydrogen atom, [H]", "bond_dissociation_enthalpy_kcal_per_mol": 91.8}
{"bond": "C-C", "radicals_formed": "formyl radical, [CH]=O + O=[N+]([O-])c1ccn[c]n1", "bond_dissociation_enthalpy_kcal_per_mol": 91.6}
{"bond": "C-N", "radicals_formed": "O=Cc1n[c]ccn1 + O=[N+][O-]", "bond_dissociation_enthalpy_kcal_per_mol": 62.5}

O=[N+]([O-])c1ccnc(-c2ccccc2)n1:

{"bond": "C-C", "radicals_formed": "O=[N+]([O-])c1ccn[c]n1 + phenyl radical, [c]1ccccc1", "bond_dissociation_enthalpy_kcal_per_mol": 120.1}
{"bond": "C-H", "radicals_formed": "O=[N+]([O-])c1[c]cnc(-c2ccccc2)n1 + hydrogen atom, [H]", "bond_dissociation_enthalpy_kcal_per_mol": 117.2}
{"bond": "C-H", "radicals_formed": "O=[N+]([O-])c1ccnc(-c2[c]cccc2)n1 + hydrogen atom, [H]", "bond_dissociation_enthalpy_kcal_per_mol": 114.0}
{"bond": "C-H", "radicals_formed": "O=[N+]([O-])c1ccnc(-c2c[c]ccc2)n1 + hydrogen atom, [H]", "bond_dissociation_enthalpy_kcal_per_mol": 113.0}
{"bond": "C-H", "radicals_formed": "O=[N+]([O-])c1ccnc(-c2cc[c]cc2)n1 + hydrogen atom, [H]", "bond_dissociation_enthalpy_kcal_per_mol": 112.9}
{"bond": "C-H", "radicals_formed": "O=[N+]([O-])c1c[c]nc(-c2ccccc2)n1 + hydrogen atom, [H]", "bond_dissociation_enthalpy_kcal_per_mol": 107.5}
{"bond": "C-N", "radicals_formed": "O=[N+][O-] + [c]1ccnc(-c2ccccc2)n1", "bond_dissociation_enthalpy_kcal_per_mol": 63.8}